## Vibrations, calculated (isolated molecules, harmonic)

### C[C@@H](c1nc[nH]n1)[C@@H]1C[C@@H]2CC[C@H]3OC[C@@H]3S[C@@H]2N1, C13H20N4OS

Harmonic vibrations (cm^-1): 38, 44, 73, 88, 99, 124, 181, 196, 206, 224, 230, 244, 272, 290, 307, 318, 348, 363, 439, 484, 490, 514, 538, 550, 570, 588, 614, 670, 678, 705, 752, 790, 807, 862, 870, 892, 902, 929, 941, 970, 978, 989, 994, 996, 1004, 1029, 1044, 1052, 1074, 1095, 1099, 1111, 1126, 1132, 1150, 1156, 1181, 1189, 1193, 1199, 1224, 1241, 1259, 1266, 1278, 1286, 1296, 1306, 1308, 1325, 1332, 1343, 1353, 1362, 1369, 1378, 1383, 1404, 1413, 1418, 1444, 1472, 1488, 1490, 1496, 1499, 1500, 1504, 1520, 1524, 1558, 2990, 2995, 3006, 3026, 3032, 3035, 3038, 3041, 3044, 3049, 3050, 3074, 3092, 3106, 3120, 3130, 3132, 3272, 3554, 3677
Zero-point energy: 876.3 kJ/mol
Entropy at 298.15 K (vibrations below 60 cm^-1 counted as 60): 542.3 J/(mol K)
Rotational constants (GHz): 0.623, 0.259, 0.214

### C[C@@H](c1nc[nH]n1)[C@H]1C[C@@H]2CC[C@@H]3OC[C@H]3S[C@H]2N1, C13H20N4OS

Harmonic vibrations (cm^-1): 18, 39, 63, 74, 97, 126, 156, 171, 209, 216, 230, 234, 270, 277, 301, 306, 338, 382, 421, 448, 471, 512, 545, 550, 585, 639, 672, 681, 735, 746, 772, 806, 824, 853, 873, 911, 924, 948, 955, 972, 974, 995, 998, 1005, 1011, 1024, 1037, 1051, 1067, 1084, 1095, 1107, 1121, 1123, 1143, 1153, 1162, 1173, 1187, 1193, 1198, 1236, 1249, 1253, 1277, 1285, 1291, 1302, 1312, 1319, 1321, 1331, 1347, 1355, 1364, 1369, 1374, 1374, 1398, 1420, 1430, 1484, 1487, 1490, 1495, 1497, 1508, 1512, 1524, 1524, 1564, 2991, 3013, 3021, 3026, 3034, 3035, 3044, 3045, 3046, 3064, 3067, 3070, 3097, 3099, 3121, 3122, 3139, 3268, 3462, 3679
Zero-point energy: 875.6 kJ/mol
Entropy at 298.15 K (vibrations below 60 cm^-1 counted as 60): 548.1 J/(mol K)
Rotational constants (GHz): 0.596, 0.240, 0.225

### C[C@@H](c1nc[nH]n1)[P@@](C)[C@@H](S)S(=O)(=O)Nc1ccon1, C9H14N5O3PS2

Harmonic vibrations (cm^-1): 7, 25, 41, 44, 53, 78, 99, 127, 142, 157, 188, 199, 211, 216, 219, 235, 259, 279, 290, 301, 317, 336, 365, 381, 417, 476, 513, 550, 563, 599, 623, 639, 663, 679, 705, 714, 752, 778, 783, 793, 797, 820, 873, 885, 891, 894, 911, 915, 956, 959, 979, 996, 1015, 1023, 1072, 1077, 1087, 1111, 1158, 1182, 1190, 1195, 1220, 1243, 1271, 1310, 1318, 1329, 1344, 1376, 1416, 1418, 1463, 1480, 1481, 1489, 1492, 1502, 1506, 1509, 1555, 1623, 2696, 3037, 3040, 3046, 3085, 3123, 3131, 3133, 3137, 3267, 3274, 3308, 3529, 3677
Zero-point energy: 655.7 kJ/mol
Entropy at 298.15 K (vibrations below 60 cm^-1 counted as 60): 619.3 J/(mol K)
Rotational constants (GHz): 0.322, 0.274, 0.188

### C[C@@H](c1ncc(CO)nc1Cc1csnn1)C1CCNCC1, C15H21N5OS

Harmonic vibrations (cm^-1): 24, 29, 37, 40, 48, 61, 73, 105, 130, 161, 177, 198, 208, 226, 241, 262, 274, 316, 330, 346, 394, 408, 428, 445, 458, 470, 491, 507, 519, 570, 575, 608, 632, 644, 661, 713, 741, 775, 797, 799, 812, 817, 828, 856, 902, 910, 919, 926, 936, 956, 976, 997, 1009, 1012, 1036, 1040, 1055, 1079, 1108, 1120, 1123, 1137, 1138, 1141, 1151, 1191, 1203, 1218, 1262, 1263, 1269, 1273, 1284, 1293, 1297, 1302, 1329, 1334, 1347, 1355, 1368, 1374, 1383, 1388, 1393, 1406, 1409, 1424, 1472, 1473, 1484, 1488, 1490, 1491, 1499, 1501, 1507, 1509, 1518, 1522, 1588, 1620, 3003, 3009, 3009, 3018, 3021, 3024, 3037, 3050, 3061, 3064, 3074, 3077, 3084, 3087, 3110, 3128, 3134, 3167, 3252, 3500, 3716
Zero-point energy: 939.4 kJ/mol
Entropy at 298.15 K (vibrations below 60 cm^-1 counted as 60): 623.1 J/(mol K)
Rotational constants (GHz): 0.324, 0.208, 0.157